Calculated geometry and vibrations (gas phase, Å, at the energy minimum):

**CO[C@@H]1CCCc2ncnc(CN(C)C)c21, C12H19N3O**

Vibrational wavenumbers, cm⁻¹: 36, 54, 74, 76, 105, 115, 172, 180, 228, 252, 257, 269, 290, 318, 342, 366, 390, 392, 436, 447, 483, 534, 558, 583, 604, 682, 747, 804, 855, 862, 882, 893, 916, 942, 981, 994, 1019, 1048, 1065, 1069, 1089, 1100, 1122, 1129, 1157, 1164, 1179, 1184, 1207, 1218, 1230, 1242, 1267, 1281, 1297, 1303, 1322, 1364, 1375, 1385, 1388, 1400, 1409, 1439, 1444, 1470, 1472, 1477, 1486, 1490, 1490, 1495, 1502, 1504, 1504, 1508, 1516, 1520, 1605, 1618, 2946, 2955, 2974, 2996, 3026, 3027, 3038, 3049, 3057, 3072, 3084, 3085, 3090, 3096, 3102, 3120, 3133, 3138, 3184
Zero-point energy: 8.297 eV
Entropy at 298.15 K (vibrations below 60 cm^-1 counted as 60): 519.8 J/(mol K)
Rotational constants (GHz): 0.677, 0.497, 0.334

35
CO[C@@H]1CCCc2ncnc(CN(C)C)c21
C -2.11 -1.98 -0.91
O -1.44 -0.77 -1.23
C -1.14 0.00 -0.07
C -2.35 0.82 0.39
C -2.62 1.95 -0.59
C -1.46 2.94 -0.56
C -0.13 2.25 -0.68
N 0.91 3.03 -1.01
C 2.09 2.43 -1.11
N 2.35 1.14 -0.91
C 1.32 0.37 -0.57
C 1.61 -1.09 -0.35
N 1.49 -1.47 1.05
C 2.51 -0.82 1.86
C 1.61 -2.91 1.18
C 0.02 0.89 -0.43
H -1.50 -2.60 -0.25
H -2.28 -2.50 -1.85
H -3.08 -1.80 -0.43
H -0.82 -0.67 0.73
H -3.21 0.16 0.48
H -2.14 1.22 1.38
H -2.74 1.54 -1.59
H -3.55 2.46 -0.33
H -1.47 3.50 0.37
H -1.53 3.67 -1.36
H 2.93 3.05 -1.39
H 2.62 -1.29 -0.74
H 0.90 -1.69 -0.93
H 2.38 -1.10 2.90
H 3.52 -1.10 1.54
H 2.42 0.26 1.77
H 1.49 -3.20 2.22
H 2.58 -3.28 0.83
H 0.83 -3.40 0.60

**CN(CN)C(=O)Cc1ccncc1, C9H13N3O**

Vibrational wavenumbers, cm⁻¹: 33, 52, 66, 96, 105, 125, 182, 213, 279, 315, 344, 384, 428, 462, 472, 485, 539, 616, 678, 710, 736, 782, 818, 850, 873, 896, 900, 954, 984, 1003, 1009, 1011, 1093, 1104, 1115, 1122, 1146, 1174, 1229, 1244, 1251, 1268, 1289, 1319, 1372, 1394, 1403, 1440, 1446, 1470, 1486, 1498, 1506, 1530, 1532, 1609, 1645, 1666, 1714, 3033, 3073, 3077, 3107, 3126, 3157, 3163, 3172, 3175, 3190, 3195, 3511, 3604
Zero-point energy: 5.954 eV
Entropy at 298.15 K (vibrations below 60 cm^-1 counted as 60): 469.6 J/(mol K)
Rotational constants (GHz): 1.386, 0.567, 0.499

26
CN(CN)C(=O)Cc1ccncc1
C -2.28 1.76 1.11
N -0.89 1.40 0.92
C -0.34 0.42 1.85
N -0.83 -0.93 1.73
C -0.33 1.71 -0.28
O -0.95 2.32 -1.14
C 1.09 1.26 -0.55
C 1.14 -0.19 -0.95
C 0.26 -0.69 -1.92
C 0.32 -2.04 -2.25
N 1.17 -2.91 -1.70
C 2.01 -2.42 -0.78
C 2.02 -1.09 -0.38
H -2.46 2.74 0.67
H -2.50 1.79 2.18
H -2.96 1.05 0.63
H -0.57 0.77 2.86
H 0.74 0.41 1.75
H -0.63 -1.31 0.82
H -1.82 -0.98 1.89
H 1.44 1.88 -1.38
H 1.75 1.43 0.30
H -0.45 -0.04 -2.40
H -0.35 -2.44 -3.00
H 2.69 -3.13 -0.34
H 2.72 -0.77 0.39

**C[S@@](=O)/C=C(/Cc1ccccc1)C1CC1, C13H16OS**

Vibrational wavenumbers, cm⁻¹: 20, 30, 45, 58, 78, 129, 139, 196, 227, 233, 256, 282, 311, 363, 368, 411, 423, 472, 540, 545, 628, 671, 695, 708, 726, 750, 789, 792, 839, 848, 853, 863, 913, 924, 951, 951, 970, 975, 992, 1009, 1018, 1051, 1052, 1067, 1084, 1100, 1104, 1139, 1173, 1197, 1202, 1205, 1211, 1219, 1236, 1301, 1326, 1332, 1346, 1372, 1417, 1453, 1472, 1478, 1484, 1488, 1517, 1533, 1632, 1651, 1664, 3039, 3040, 3080, 3141, 3147, 3148, 3155, 3158, 3165, 3180, 3184, 3188, 3196, 3208, 3234, 3251
Zero-point energy: 7.005 eV
Entropy at 298.15 K (vibrations below 60 cm^-1 counted as 60): 517.7 J/(mol K)
Rotational constants (GHz): 0.917, 0.302, 0.258

31
C[S@@](=O)/C=C(/Cc1ccccc1)C1CC1
C 1.28 -2.01 -3.88
S 1.01 -0.36 -3.22
O 0.02 0.28 -4.12
C 0.12 -0.89 -1.78
C 0.49 -0.62 -0.52
C -0.43 -1.01 0.60
C -1.23 0.15 1.16
C -1.68 1.19 0.35
C -2.43 2.23 0.88
C -2.75 2.24 2.23
C -2.31 1.21 3.05
C -1.56 0.17 2.52
C 1.77 0.06 -0.19
C 2.70 -0.55 0.84
C 1.99 0.73 1.14
H 0.32 -2.49 -4.03
H 1.90 -2.58 -3.19
H 1.79 -1.89 -4.84
H -0.82 -1.36 -2.02
H 0.13 -1.47 1.41
H -1.13 -1.77 0.23
H -1.43 1.19 -0.71
H -2.76 3.03 0.24
H -3.33 3.05 2.65
H -2.56 1.21 4.11
H -1.21 -0.63 3.16
H 2.26 0.52 -1.03
H 3.76 -0.51 0.62
H 2.37 -1.45 1.34
H 2.55 1.64 1.13
H 1.18 0.70 1.86

**C[S@@](=O)/C=C(\Cc1ccccc1)C1CC1, C13H16OS**

Vibrational wavenumbers, cm⁻¹: 23, 39, 39, 54, 75, 106, 135, 185, 211, 229, 236, 285, 330, 377, 411, 420, 430, 465, 506, 530, 627, 664, 705, 714, 734, 775, 788, 806, 830, 843, 848, 867, 928, 931, 942, 951, 977, 980, 994, 1013, 1017, 1051, 1051, 1077, 1086, 1094, 1107, 1136, 1159, 1173, 1202, 1206, 1218, 1227, 1234, 1291, 1318, 1332, 1339, 1371, 1422, 1455, 1472, 1474, 1486, 1492, 1515, 1535, 1632, 1652, 1668, 3042, 3046, 3101, 3143, 3147, 3153, 3157, 3158, 3160, 3161, 3168, 3184, 3194, 3206, 3232, 3246
Zero-point energy: 7.005 eV
Entropy at 298.15 K (vibrations below 60 cm^-1 counted as 60): 520.2 J/(mol K)
Rotational constants (GHz): 0.699, 0.380, 0.272

31
C[S@@](=O)/C=C(\Cc1ccccc1)C1CC1
C -0.49 -2.77 3.33
S 0.40 -1.43 2.53
O 1.73 -1.98 2.15
C -0.59 -1.40 1.06
C -0.76 -0.28 0.34
C -0.14 1.05 0.69
C 0.97 1.40 -0.27
C 0.83 2.46 -1.16
C 1.85 2.78 -2.05
C 3.02 2.02 -2.06
C 3.16 0.96 -1.18
C 2.14 0.64 -0.29
C -1.53 -0.29 -0.93
C -2.98 0.13 -0.90
C -2.60 -1.29 -1.22
H -1.52 -2.46 3.50
H 0.02 -2.97 4.27
H -0.45 -3.64 2.68
H -0.97 -2.35 0.72
H -0.92 1.81 0.64
H 0.25 1.03 1.71
H -0.08 3.05 -1.15
H 1.74 3.61 -2.73
H 3.82 2.27 -2.75
H 4.07 0.37 -1.18
H 2.25 -0.20 0.39
H -0.96 0.07 -1.78
H -3.34 0.76 -1.70
H -3.41 0.31 0.07
H -2.70 -1.63 -2.24
H -2.81 -2.04 -0.47